# Geometry, computed (isolated molecules, Å, at the energy minimum)

38
C11H18N5O2PS
C -0.3304 0.6648 -1.3210
C 0.6819 2.6751 -0.1061
C 2.9099 -2.4035 2.1935
H 1.4580 -0.1154 -3.4911
N 0.8948 0.4401 1.7487
C -2.6959 1.4860 1.6364
H 1.6350 3.0789 0.2331
H -3.4655 2.1712 1.9929
H 3.1332 -2.2100 3.2381
C 0.9131 1.2527 -0.6204
H -0.7706 3.4839 -1.0807
O 0.1918 3.5334 -1.1175
H 0.0169 2.6547 0.7579
C 2.2641 -0.6952 0.4315
C -3.9985 1.0032 -0.7732
H -3.0009 0.4596 1.8419
N 2.2683 -1.1919 1.6860
N 1.1601 -2.1498 -3.2977
H -0.6209 1.3610 -2.1138
H -1.7635 1.6864 2.1616
H 1.6897 1.3042 -1.3886
H -1.2110 -2.0364 -0.6855
C -0.0075 -0.6731 -1.9146
N 1.4336 -0.5028 2.4738
N 2.1244 -3.5985 2.0837
H 3.8404 -2.5243 1.6446
C 0.9296 -0.8955 -2.9590
C -0.4936 -1.8739 -1.4719
H 2.8585 -1.1132 -0.3619
O -1.4076 0.4801 -0.4106
S 0.2295 -3.1292 -2.3584
H -3.9715 0.9519 -1.8604
H 1.8918 -3.8013 1.1210
P -2.4494 1.7350 -0.1473
H -4.1457 0.0025 -0.3661
H -4.8357 1.6387 -0.4811
C 1.3807 0.3567 0.4778
H 1.2629 -3.5061 2.6039
SMILES: CP(C)O[C@H](c1cnsc1)[C@@H](CO)c1cn(CN)nn1

22
C10H12
H -0.1283 -0.5838 -1.2611
C -4.4679 1.8313 -1.8718
H 4.1363 -0.6466 0.6568
H 1.0023 0.7232 1.3236
C 2.0473 -0.7853 0.3064
H 4.2389 -2.3042 2.4972
H -2.2987 0.2855 -1.9925
H 3.4622 -3.0214 1.0870
H 3.1383 -0.1080 1.9958
C -3.3611 1.7899 -0.9819
C -2.3103 0.9599 -1.1442
H 2.4833 -2.4903 2.4510
H -1.1981 1.5983 0.6030
C -5.4203 1.8862 -2.6139
H -3.3833 2.4682 -0.1374
H -6.2538 1.9280 -3.2697
C -0.1332 0.0927 -0.4119
H 2.0366 -1.4648 -0.5420
C -1.1848 0.9206 -0.2446
C 3.3622 -2.2529 1.8534
C 3.2263 -0.8696 1.2198
C 1.0060 0.0432 0.4770
SMILES: C#C/C=C/C=C/C=C/CC

22
C10H12
H -2.3977 -1.2485 1.0782
H 5.2659 2.0498 -3.0414
H -3.5555 0.2930 2.9114
C -0.7719 -0.3204 0.1446
H -3.6636 2.0297 2.6320
C 1.9873 -0.5333 -1.1508
C -2.7914 0.9208 0.9813
C 3.9853 0.3646 -2.2210
H -0.3506 0.6188 -0.1948
H -2.2850 1.7852 0.5494
H -3.7520 0.8254 0.4687
C 1.2082 -1.6333 -0.6334
C -0.0112 -1.5363 -0.0589
H -0.4796 -2.4496 0.2897
H 1.6561 -2.6165 -0.7184
C 3.2021 -0.7056 -1.7112
H 1.5882 0.4703 -1.0873
C -3.0444 1.1486 2.4704
H -2.1050 1.2872 3.0035
C -1.9774 -0.3070 0.7336
H 3.6221 -1.7017 -1.7859
C 4.6699 1.2590 -2.6597
SMILES: C#C/C=C/C=C\C=C\CC

34
C14H18O2
H -3.8258 -2.3988 2.8577
C 1.9532 -0.7308 -3.8562
H -3.3619 1.4105 1.0217
H 0.2592 2.6615 2.3077
O 1.0790 0.1969 -0.4615
C -2.5582 -0.6475 2.7510
C 1.8593 0.0105 -1.5760
C -1.7275 0.1388 1.7520
C -3.2472 -1.8479 2.1186
H -0.9843 -0.5258 1.2939
H -2.5154 -2.5320 1.6876
H -3.0194 1.0176 -1.3689
H 3.6678 0.8462 -0.7717
C 1.2315 0.8328 1.8062
H 2.5733 -0.4807 0.8090
H 3.8590 -0.5282 -4.8299
C 3.9117 0.1822 -2.8058
H 4.9524 0.4704 -2.8478
H -3.9220 -1.5417 1.3206
C 1.2311 -0.5432 -2.6868
H -3.2923 0.0283 3.1947
O -1.0624 1.1627 2.4908
C 0.0345 1.7330 1.7860
C -2.5700 0.7537 0.6751
H 1.7311 0.6754 2.7521
H -0.2490 1.9701 0.7588
H 0.1901 -0.8238 -2.6165
C 1.7063 0.1661 0.7562
H -1.5848 -0.0858 -0.9793
C 3.2982 -0.3746 -3.9198
H -1.8946 -0.9686 3.5545
C -2.3858 0.5509 -0.6279
H 1.4661 -1.1638 -4.7181
C 3.1965 0.3854 -1.6279
SMILES: C=C[C@H](CC)OC/C=C\Oc1ccccc1